**Acidities, calculated (isolated molecules, 298.15 K, from a machine-learned potential, ±2 kJ/mol)**

CC(C)(C)CC(=O)C=CC[N+](=O)[O-]:

{"ion_formed": "CC(C)(C)CC(=O)C=C[CH-][N+](=O)[O-]", "atom": "C", "deprotonation_enthalpy_kj_per_mol": 1358.3}
{"ion_formed": "CC(C)(C)[CH-]C(=O)C=CC[N+](=O)[O-]", "atom": "C", "deprotonation_enthalpy_kj_per_mol": 1452.3}

CC(C)(C)CC=CC(=O)CBr:

{"ion_formed": "CC(C)(C)CC=CC(=O)[CH-]Br", "atom": "C", "deprotonation_enthalpy_kj_per_mol": 1473.7}

CC(C)(C)CC=CC(=O)CC#N:

{"ion_formed": "CC(C)(C)CC=CC(=O)[CH-]C#N", "atom": "C", "deprotonation_enthalpy_kj_per_mol": 1402.8}